## Bond strengths of C=C(C)C=NCN, calculated (gas phase, 298.15 K, from a machine-learned potential, ±0.4 kcal/mol)

| bond | radicals formed | bond dissociation enthalpy (kcal/mol) |
| --- | --- | --- |
| C-C | C=[C]C=NCN + [CH3] | 97.4 |
| C-C | C=[C]C + [CH]=NCN | 102.5 |
| C-N | C=C(C)C=[N] + [CH2]N | 72.1 |
| C-N | [CH2]N=CC(=C)C + [NH2] | 72.3 |
| C-H | [CH]=C(C)C=NCN + [H] | 112.6 |
| C-H | [CH2]C(=C)C=NCN + [H] | 90.4 |
| C-H | C=C(C)[C]=NCN + [H] | 98.7 |
| C-H | C=C(C)C=N[CH]N + [H] | 72.0 |
| N-H | C=C(C)C=NC[NH] + [H] | 101.2 |